Computed reaction enthalpies from bond strengths (gas phase, 298.15 K, bond dissociation enthalpies in kJ/mol, ±2 kJ/mol)

Nc1nc(CO)c[nH]1 + ClCl -> OCCl + Nc1nc(Cl)c[nH]1; broken C-C in Nc1nc(CO)c[nH]1 446.5, Cl-Cl in ClCl 242.0; formed C-Cl in OCCl 348.1, C-Cl in Nc1nc(Cl)c[nH]1 420.3; ΔH 688.5 - 768.4 = -79.9 kJ/mol

CC(=O)OOC(=O)CN + ClCl -> NCl + CC(=O)OOC(=O)CCl; broken N-C in CC(=O)OOC(=O)CN 346.7, Cl-Cl in ClCl 242.0; formed N-Cl in NCl 256.4, C-Cl in CC(=O)OOC(=O)CCl 316.7; ΔH 588.7 - 573.1 = 15.6 kJ/mol

CCC1CCCC(N)O1 + C -> CCCC1CCCC(N)O1 + [H][H]; broken C-H in CCC1CCCC(N)O1 424.7, C-H in C 438.0; formed C-C in CCCC1CCCC(N)O1 371.8, H-H in [H][H] 435.4; ΔH 862.7 - 807.2 = 55.5 kJ/mol